# Computed geometry and vibrations of C/N=C(/[SiH3])CCC(=O)O, C5H11NO2Si (isolated molecules, Å, at the energy minimum)

Harmonic vibrations (cm^-1): 44, 49, 90, 126, 173, 186, 202, 221, 271, 365, 427, 445, 513, 546, 616, 650, 659, 664, 738, 823, 906, 940, 955, 968, 975, 1009, 1043, 1105, 1121, 1153, 1185, 1232, 1246, 1321, 1370, 1425, 1431, 1467, 1480, 1501, 1515, 1656, 1811, 2252, 2258, 2274, 3021, 3057, 3061, 3093, 3100, 3112, 3116, 3770
Zero-point energy: 411 kJ/mol
Entropy at 298.15 K (vibrations below 60 cm^-1 counted as 60): 434.1 J/(mol K)
Rotational constants (GHz): 1.679, 1.024, 0.737

20
C5H11NO2Si
H 0.9841 -0.8665 -2.1789
C 0.9067 -1.7785 -1.5833
C -1.7446 1.1233 0.2255
O -3.0086 1.2004 -0.2306
C 0.6763 0.8679 -0.3833
C -0.7518 1.0150 -0.8968
H 0.9050 1.7086 0.2703
H -0.0398 -2.2683 -1.8158
H 1.2182 0.8910 2.8002
Si 0.9903 -0.4679 2.2701
O -1.4742 1.1487 1.3987
C 0.8856 -0.4288 0.3836
H 1.3636 0.9177 -1.2283
H 1.7000 -2.4613 -1.8804
H -0.2427 -1.0313 2.8438
N 0.9836 -1.5924 -0.1443
H -0.8605 1.9073 -1.5157
H -3.5768 1.2694 0.5470
H -1.0467 0.1712 -1.5212
H 2.1324 -1.3253 2.6395